# Heats of reaction, computed (isolated molecules, 298.15 K, ±0.03 eV)

reaction: type | heat of reaction (eV)
CC(C)(C)C=CC1CC1 + hydrogen ([H][H]) = CCCC=CC(C)(C)C: opening of the three-membered ring with hydrogen | -1.575
CC(C)(C)C=CC1CC1 + hydrogen bromide (Br) = CC(C)(C)C(Br)CC1CC1: addition of hydrogen bromide to the C=C bond | -0.732
CC(C)(C)C=CC1CC1 + water (O) = CC(C)(C)CC(O)C1CC1: addition of water to the C=C bond | -0.424
CC(C)(C)C=CC1CC1 + hydrogen chloride (Cl) = CC(C)(C)C(Cl)CC1CC1: addition of hydrogen chloride to the C=C bond | -0.654
CC(C)(C)C=CC=O + methane (C) = C=CC(C)(C)C + acetaldehyde (CC=O): exchange of groups with methane | 0.334
CC(C)(C)C=CC=O + hydrogen ([H][H]) = CC(C)(C)CCC=O: hydrogenation of the C=C bond | -1.077
CC(C)(C)C=CC=O + methylamine (CN) = CN=CC=CC(C)(C)C + water (O): imine formation with methylamine | -0.222
CC(C)(C)C=CC=O + hydrogen bromide (Br) = CC(C)(C)C(Br)CC=O: addition of hydrogen bromide to the C=C bond | -0.519
CC(C)(C)C=CCC#N + water (O) = CC(C)(C)CC(O)CC#N: addition of water to the C=C bond | -0.420
CC(C)(C)C=CCC#N + chlorine (ClCl) = CC(C)(C)C=CC(Cl)C#N + hydrogen chloride (Cl): chlorination of a saturated carbon | -1.027
CC(C)(C)C=CCC#N + hydrogen bromide (Br) = CC(C)(C)CC(Br)CC#N: addition of hydrogen bromide to the C=C bond | -0.628
CC(C)(C)C=CCC#N + methane (C) = hydrogen cyanide (C#N) + CCC=CC(C)(C)C: exchange of groups with methane | 0.424